Conformers of CN(C)[C@@H]1CN(C=O)CCO1, calculated (gas phase, atoms numbered as in the SMILES, hydrogens last, ±0.4 kJ/mol)

| conformer | shape | energy above the lowest (kJ/mol) |
| --- | --- | --- |
| 1 | C1-N2-C4-C5 -168°; C5-N6-C7-O8 177° | 0.00 |
| 2 | C1-N2-C4-C5 -167°; C5-N6-C7-O8 -2° | 1.83 |
| 3 | C1-N2-C4-C5 -57°; C5-N6-C7-O8 -2° | 8.49 |
| 4 | C1-N2-C4-C5 57°; C5-N6-C7-O8 -4° | 13.14 |